## Calculated geometry and vibrations (gas phase, Å, at the energy minimum)

### CC/C(=N/O)c1cccs1, C7H9NOS

19
CC/C(=N/O)c1cccs1 C7H9NOS
H -2.773 1.818 -1.856
O -2.088 1.655 -1.204
N -1.448 0.521 -1.719
C 1.343 1.084 2.141
C 0.217 -1.110 -1.473
C 0.419 2.080 2.303
H 1.712 -0.508 0.669
H 0.363 2.806 3.098
H 1.298 -0.967 -1.443
S -0.734 2.105 1.049
H 2.158 0.902 2.824
H 0.057 -2.250 0.378
H -1.250 -2.529 -0.768
H -0.065 -1.235 -2.516
C 1.100 0.325 0.975
C -0.179 -2.354 -0.680
H 0.342 -3.230 -1.060
C -0.002 0.751 0.260
C -0.470 0.135 -0.977

Vibrational wavenumbers, cm⁻¹: 53, 106, 144, 190, 209, 223, 299, 334, 365, 414, 474, 515, 574, 596, 681, 698, 723, 765, 802, 850, 874, 922, 947, 971, 1051, 1086, 1096, 1103, 1119, 1256, 1279, 1322, 1349, 1378, 1403, 1416, 1462, 1496, 1505, 1517, 1549, 1667, 3046, 3059, 3108, 3124, 3131, 3219, 3232, 3249, 3846
Zero-point energy: 393.6 kJ/mol
Entropy at 298.15 K (vibrations below 60 cm^-1 counted as 60): 407.4 J/(mol K)
Rotational constants (GHz): 1.686, 1.017, 0.672

### CC/C(=N\O)c1cccs1, C7H9NOS

19
CC/C(=N\O)c1cccs1 C7H9NOS
H 1.710 -0.651 -0.660
C 0.085 1.483 -0.914
C -2.003 2.423 -1.223
S -2.383 0.867 -0.621
C -0.715 0.445 -0.504
C -0.656 2.621 -1.328
N -1.248 -1.647 0.361
C 1.703 -0.844 1.495
C -0.298 -0.861 -0.003
C 1.161 -1.193 0.108
H 1.573 0.217 1.708
H -1.562 -3.335 1.060
H 1.163 1.437 -0.916
H 1.177 -1.413 2.259
H 1.287 -2.256 -0.081
H 2.764 -1.078 1.560
H -0.211 3.536 -1.687
H -2.794 3.111 -1.471
O -0.753 -2.860 0.857

Vibrational wavenumbers, cm⁻¹: 41, 59, 128, 155, 219, 241, 302, 349, 385, 414, 426, 500, 578, 638, 670, 715, 720, 762, 811, 843, 867, 910, 915, 990, 1037, 1078, 1096, 1101, 1117, 1260, 1278, 1314, 1363, 1377, 1411, 1415, 1485, 1501, 1507, 1517, 1573, 1668, 3045, 3076, 3114, 3127, 3138, 3216, 3229, 3251, 3844
Zero-point energy: 393.4 kJ/mol
Entropy at 298.15 K (vibrations below 60 cm^-1 counted as 60): 414.0 J/(mol K)
Rotational constants (GHz): 2.147, 0.800, 0.613

### C=C(C)CSCCCO, C7H14OS

23
C=C(C)CSCCCO C7H14OS
O 0.045 0.921 -2.021
H 1.371 1.302 1.260
H -0.409 0.951 -1.174
C -1.822 1.138 0.735
H 1.757 0.367 -0.988
H -2.636 0.442 0.586
S 0.755 -1.552 0.944
H -1.958 2.150 0.376
H 0.542 1.894 2.690
H 1.758 -1.968 -1.791
C 0.835 -1.385 -1.833
C 1.188 0.092 -1.880
C -0.700 0.771 1.366
C -0.067 -1.762 -0.664
H -1.456 -1.189 1.818
H -0.962 -1.140 -0.663
H 0.322 -1.653 -2.759
H -0.385 -2.800 -0.750
H 1.813 0.289 -2.749
C -0.521 -0.633 1.858
C 0.431 1.721 1.618
H 0.262 2.678 1.130
H -0.167 -0.635 2.890

Vibrational wavenumbers, cm⁻¹: 48, 63, 105, 114, 170, 178, 203, 228, 289, 369, 386, 418, 442, 501, 520, 669, 690, 776, 791, 832, 878, 899, 925, 938, 994, 1031, 1038, 1066, 1078, 1108, 1174, 1180, 1199, 1256, 1294, 1319, 1324, 1388, 1407, 1413, 1422, 1446, 1468, 1476, 1485, 1487, 1503, 1512, 1692, 3032, 3034, 3035, 3052, 3058, 3082, 3100, 3104, 3109, 3113, 3134, 3138, 3228, 3782
Zero-point energy: 527.5 kJ/mol
Entropy at 298.15 K (vibrations below 60 cm^-1 counted as 60): 435.3 J/(mol K)
Rotational constants (GHz): 1.558, 1.138, 0.833

### F/C=C(/[SiH3])C1CC1, C5H9FSi

16
F/C=C(/[SiH3])C1CC1 C5H9FSi
C 0.237 -1.167 1.371
H 1.459 -2.541 0.118
H -1.510 2.849 -0.662
H -0.284 -1.977 1.858
H 0.653 2.033 -1.829
H 0.416 -0.299 1.988
H -0.742 -1.611 -0.547
C 1.273 -1.501 0.336
H 2.138 -0.860 0.270
H -1.473 1.734 1.476
C -0.043 -0.922 -0.092
C -0.154 0.481 -0.585
F 1.735 0.347 -1.979
H -2.844 0.876 -0.283
C 0.698 1.020 -1.455
Si -1.559 1.538 0.015

Vibrational wavenumbers, cm⁻¹: 48, 132, 155, 176, 192, 297, 362, 438, 522, 650, 692, 735, 801, 826, 884, 903, 941, 951, 955, 976, 1054, 1067, 1084, 1114, 1129, 1164, 1204, 1231, 1354, 1419, 1475, 1515, 1677, 2250, 2251, 2255, 3145, 3149, 3158, 3205, 3235, 3251
Zero-point energy: 323.1 kJ/mol
Entropy at 298.15 K (vibrations below 60 cm^-1 counted as 60): 375.9 J/(mol K)
Rotational constants (GHz): 2.456, 1.873, 1.131